Conformers (computed, isolated molecules, atoms numbered as in the SMILES, hydrogens last, from a machine-learned potential, ±0.1 kcal/mol):

**CP(C)[C@H]1COC(=O)[C@H]1CO**

{"conformer": "1", "shape": "C1-P2-C4-C5 -41°; C7-C9-C10-O11 -65°; C9-C10-O11-H24 58°; hydrogen bond O11-H···O8 2.11 Å", "relative_energy_kcal_per_mol": 0.00}
{"conformer": "2", "shape": "C1-P2-C4-C5 169°; C7-C9-C10-O11 -67°; C9-C10-O11-H24 47°; hydrogen bond O11-H···O8 2.14 Å", "relative_energy_kcal_per_mol": 0.54}
{"conformer": "3", "shape": "C1-P2-C4-C5 62°; C7-C9-C10-O11 178°; C9-C10-O11-H24 -80°", "relative_energy_kcal_per_mol": 0.68}
{"conformer": "4", "shape": "C1-P2-C4-C5 171°; C7-C9-C10-O11 54°; C9-C10-O11-H24 -67°", "relative_energy_kcal_per_mol": 1.05}
{"conformer": "5", "shape": "C1-P2-C4-C5 67°; C7-C9-C10-O11 53°; C9-C10-O11-H24 -85°", "relative_energy_kcal_per_mol": 1.69}

**CP(C)[C@H]1COC(=O)[C@@H]1CO**

{"conformer": "1", "shape": "C1-P2-C4-C5 170°; C7-C9-C10-O11 65°; C9-C10-O11-H24 -54°; hydrogen bond O11-H···O8 2.07 Å", "relative_energy_kcal_per_mol": 0.00}
{"conformer": "2", "shape": "C1-P2-C4-C5 163°; C7-C9-C10-O11 -57°; C9-C10-O11-H24 76°", "relative_energy_kcal_per_mol": 0.14}
{"conformer": "3", "shape": "C1-P2-C4-C5 -48°; C7-C9-C10-O11 -54°; C9-C10-O11-H24 75°", "relative_energy_kcal_per_mol": 1.07}
{"conformer": "4", "shape": "C1-P2-C4-C5 -73°; C7-C9-C10-O11 67°; C9-C10-O11-H24 -54°; hydrogen bond O11-H···O8 2.07 Å", "relative_energy_kcal_per_mol": 1.16}
{"conformer": "5", "shape": "C1-P2-C4-C5 -57°; C7-C9-C10-O11 168°; C9-C10-O11-H24 62°", "relative_energy_kcal_per_mol": 2.31}

**CP(C)[C@H]1COC(=O)[C@H]1OC(F)(F)F**

{"conformer": "1", "shape": "C1-P2-C4-C5 -77°; C7-C9-O10-C11 -141°; C9-O10-C11-F12 -174°", "relative_energy_kcal_per_mol": 0.00}
{"conformer": "2", "shape": "C1-P2-C4-C5 171°; C7-C9-O10-C11 -141°; C9-O10-C11-F12 65°", "relative_energy_kcal_per_mol": 0.12}
{"conformer": "3", "shape": "C1-P2-C4-C5 73°; C7-C9-O10-C11 -104°; C9-O10-C11-F12 179°", "relative_energy_kcal_per_mol": 0.15}
{"conformer": "4", "shape": "C1-P2-C4-C5 67°; C7-C9-O10-C11 -102°; C9-O10-C11-F12 -60°", "relative_energy_kcal_per_mol": 0.62}
{"conformer": "5", "shape": "C1-P2-C4-C5 -167°; C7-C9-O10-C11 -94°; C9-O10-C11-F12 -59°", "relative_energy_kcal_per_mol": 1.63}

**CP(C)[C@H]1COC(=O)[C@@H]1OC(F)(F)F**

{"conformer": "1", "shape": "C1-P2-C4-C5 65°; C7-C9-O10-C11 106°; C9-O10-C11-F12 -57°", "relative_energy_kcal_per_mol": 0.00}
{"conformer": "2", "shape": "C1-P2-C4-C5 174°; C7-C9-O10-C11 103°; C9-O10-C11-F12 -177°", "relative_energy_kcal_per_mol": 0.96}
{"conformer": "3", "shape": "C1-P2-C4-C5 -73°; C7-C9-O10-C11 149°; C9-O10-C11-F12 -64°", "relative_energy_kcal_per_mol": 1.08}
{"conformer": "4", "shape": "C1-P2-C4-C5 169°; C7-C9-O10-C11 77°; C9-O10-C11-F12 137°", "relative_energy_kcal_per_mol": 1.75}

**CP(C)[C@H]1COC(=O)[C@@H]1[N+](=O)[O-]**

{"conformer": "1", "shape": "C1-P2-C4-C5 173°; C7-C9-N10-O11 -68°", "relative_energy_kcal_per_mol": 0.00}
{"conformer": "2", "shape": "C1-P2-C4-C5 -78°; C7-C9-N10-O11 111°", "relative_energy_kcal_per_mol": 0.77}
{"conformer": "3", "shape": "C1-P2-C4-C5 -72°; C7-C9-N10-O11 126°", "relative_energy_kcal_per_mol": 0.77}
{"conformer": "4", "shape": "C1-P2-C4-C5 73°; C7-C9-N10-O11 123°", "relative_energy_kcal_per_mol": 1.23}
{"conformer": "5", "shape": "C1-P2-C4-C5 -50°; C7-C9-N10-O11 -72°", "relative_energy_kcal_per_mol": 2.37}

**CS(=O)(=O)[C@H]1C(=O)OC[C@H]1C=O**

{"conformer": "1", "shape": "C1-S2-C5-C6 65°; C9-C10-C11-O12 -10°", "relative_energy_kcal_per_mol": 0.00}
{"conformer": "2", "shape": "C1-S2-C5-C6 64°; C9-C10-C11-O12 -5°", "relative_energy_kcal_per_mol": 0.89}
{"conformer": "3", "shape": "C1-S2-C5-C6 -22°; C9-C10-C11-O12 68°", "relative_energy_kcal_per_mol": 2.11}
{"conformer": "4", "shape": "C1-S2-C5-C6 61°; C9-C10-C11-O12 -114°", "relative_energy_kcal_per_mol": 2.71}